Heats of reaction (calculated, gas phase, 298.15 K, ±0.03 eV)

reaction,type,heat of reaction (eV),Gibbs energy of reaction (eV),log10 K
C=COCc1ccc(OC)cc1 + O[N+](=O)[O-] = C=COCc1ccc(OC)c([N+](=O)[O-])c1 + O,nitration of the aromatic ring with nitric acid,-1.070,-0.990,16.7
C=COCc1ccc(OC)cc1 + ClCl = C=COCc1ccc(OC)cc1Cl + Cl,chlorination of the aromatic ring,-1.298,-1.262,21.3
C=COCc1ccc(OC)cc1 + O[N+](=O)[O-] = C=COCc1ccc(OC)cc1[N+](=O)[O-] + O,nitration of the aromatic ring with nitric acid,-1.257,-1.153,19.5
C=COCc1ccc(OC)cc1 + ClCl = C=COCc1ccc(OCCl)cc1 + Cl,chlorination of a saturated carbon,-1.304,-1.267,21.4
C=COCc1ccc(OC)cc1 + ClCl = C=COC(Cl)c1ccc(OC)cc1 + Cl,chlorination of a saturated carbon,-1.350,-1.305,22.1
C=COCc1ccc(OC)cc1 + Br = COc1ccc(COC(C)Br)cc1,addition of hydrogen bromide to the C=C bond,-0.897,-0.404,6.8
C=COCc1ccc(OC)cc1 + Br = COc1ccc(COCCBr)cc1,addition of hydrogen bromide to the C=C bond,-0.566,-0.100,1.7
C=COCc1ccc(OC)cc1 + O = COc1ccc(COC(C)O)cc1,addition of water to the C=C bond,-0.734,-0.237,4.0
CN(Cc1ccncc1)[N+](=O)[O-] + ClCl = CN(Cc1ccncc1Cl)[N+](=O)[O-] + Cl,chlorination of the aromatic ring,-1.243,-1.210,20.5
CN(Cc1ccncc1)[N+](=O)[O-] + O[N+](=O)[O-] = CN(Cc1ccncc1[N+](=O)[O-])[N+](=O)[O-] + O,nitration of the aromatic ring with nitric acid,-1.126,-1.064,18.0
CN(Cc1ccncc1)[N+](=O)[O-] + ClCl = CN(C(Cl)c1ccncc1)[N+](=O)[O-] + Cl,chlorination of a saturated carbon,-1.261,-1.235,20.9
CN(Cc1ccncc1)[N+](=O)[O-] + ClCl = CN(Cc1ccnc(Cl)c1)[N+](=O)[O-] + Cl,chlorination of the aromatic ring,-1.328,-1.300,22.0
CN(Cc1ccncc1)[N+](=O)[O-] + ClCl = O=[N+]([O-])N(CCl)Cc1ccncc1 + Cl,chlorination of a saturated carbon,-1.260,-1.236,20.9
CN(Cc1ccncc1)[N+](=O)[O-] + C = CN(C)[N+](=O)[O-] + Cc1ccncc1,exchange of groups with methane,0.109,-0.040,0.7
CN(Cc1ccncc1)[N+](=O)[O-] + O[N+](=O)[O-] = CN(Cc1ccnc([N+](=O)[O-])c1)[N+](=O)[O-] + O,nitration of the aromatic ring with nitric acid,-1.228,-1.162,19.6
CCCOc1cccc(CC)c1 + ClCl = CCCOc1cc(Cl)cc(CC)c1 + Cl,chlorination of the aromatic ring,-1.297,-1.273,21.5
CCCOc1cccc(CC)c1 + ClCl = CCc1cccc(OC(Cl)CC)c1 + Cl,chlorination of a saturated carbon,-1.427,-1.383,23.4
CCCOc1cccc(CC)c1 + C = CCC + CCc1cccc(OC)c1,exchange of groups with methane,0.256,0.185,-3.1
CCCOc1cccc(CC)c1 + O[N+](=O)[O-] = CCCOc1ccc([N+](=O)[O-])c(CC)c1 + O,nitration of the aromatic ring with nitric acid,-1.285,-1.195,20.2
CCCOc1cccc(CC)c1 + O[N+](=O)[O-] = CCCOc1cc(CC)cc([N+](=O)[O-])c1 + O,nitration of the aromatic ring with nitric acid,-1.371,-1.305,22.1
CCCOc1cccc(CC)c1 + C = CC + CCOc1cccc(CC)c1,exchange of groups with methane,0.115,0.075,-1.3
CCCOc1cccc(CC)c1 + ClCl = CCc1cccc(OCC(C)Cl)c1 + Cl,chlorination of a saturated carbon,-1.338,-1.299,22.0
CCCOc1cccc(CC)c1 + ClCl = CCCOc1ccc(Cl)c(CC)c1 + Cl,chlorination of the aromatic ring,-1.290,-1.251,21.1
Cc1cccc(-c2ccccc2)c1 + ClCl = Cc1cccc(-c2ccc(Cl)cc2)c1 + Cl,chlorination of the aromatic ring,-1.279,-1.258,21.3
Cc1cccc(-c2ccccc2)c1 + O[N+](=O)[O-] = Cc1cc(-c2ccccc2)ccc1[N+](=O)[O-] + O,nitration of the aromatic ring with nitric acid,-1.260,-1.163,19.7
Cc1cccc(-c2ccccc2)c1 + ClCl = Cc1ccc(Cl)c(-c2ccccc2)c1 + Cl,chlorination of the aromatic ring,-1.203,-1.179,19.9
Cc1cccc(-c2ccccc2)c1 + O[N+](=O)[O-] = Cc1ccc([N+](=O)[O-])c(-c2ccccc2)c1 + O,nitration of the aromatic ring with nitric acid,-1.151,-1.092,18.5
Cc1cccc(-c2ccccc2)c1 + ClCl = ClCc1cccc(-c2ccccc2)c1 + Cl,chlorination of a saturated carbon,-1.184,-1.134,19.2
CC(=O)n1nc(C(N)(CS)c2nnn[nH]2)c2c1NCC2 + CN = CN=C(C)n1nc(C(N)(CS)c2nnn[nH]2)c2c1NCC2 + O,imine formation with methylamine,0.102,0.144,-2.4
CC(=O)n1nc(C(N)(CS)c2nnn[nH]2)c2c1NCC2 + ClCl = CC(=O)n1nc(C(N)(CS)c2nnn[nH]2)c2c1NCC2Cl + Cl,chlorination of a saturated carbon,-1.335,-1.298,21.9
CC(=O)n1nc(C(N)(CS)c2nnn[nH]2)c2c1NCC2 + CO = COC(C)(O)n1nc(C(N)(CS)c2nnn[nH]2)c2c1NCC2,addition of methanol to the carbonyl group,-0.215,0.378,-6.4
CC(=O)n1nc(C(N)(CS)c2nnn[nH]2)c2c1NCC2 + O = CC(O)(O)n1nc(C(N)(CS)c2nnn[nH]2)c2c1NCC2,hydration of the carbonyl group,0.085,0.592,-10.0
CC(=O)n1nc(C(N)(CS)c2nnn[nH]2)c2c1NCC2 + NO = CC(=NO)n1nc(C(N)(CS)c2nnn[nH]2)c2c1NCC2 + O,oxime formation,-0.167,-0.102,1.7
CC(=O)n1nc(C(N)(CS)c2nnn[nH]2)c2c1NCC2 + ClCl = CC(=O)n1nc(C(N)(c2nnn[nH]2)C(S)Cl)c2c1NCC2 + Cl,chlorination of a saturated carbon,-1.199,-1.140,19.3
CC(=O)n1nc(C(N)(CS)c2nnn[nH]2)c2c1NCC2 + [H][H] = CC(O)n1nc(C(N)(CS)c2nnn[nH]2)c2c1NCC2,hydrogenation of the C=O bond,-0.327,0.058,-1.0